## Computed electron affinities of radicals (gas phase, 298.15 K, ±2 kJ/mol)

radical,anion,electron affinity (kJ/mol)
CC(=O)NN1CCN(C[NH])CC1,CC(=O)NN1CCN(C[NH-])CC1,135.2
[CH2]C(=O)NN1CCN(C(C)C)CC1,[CH2-]C(=O)NN1CCN(C(C)C)CC1,159.0
[CH2]C(=O)NN1CCN(CN)CC1,[CH2-]C(=O)NN1CCN(CN)CC1,167.4
[CH2]C(=O)NN1CCN(C(C)(C)C)CC1,[CH2-]C(=O)NN1CCN(C(C)(C)C)CC1,167.7
CC(=O)[N]N1CCN(CN)CC1,CC(=O)[N-]N1CCN(CN)CC1,170.6
CC(=O)[N]N1CCN(C(C)C)CC1,CC(=O)[N-]N1CCN(C(C)C)CC1,174.8
CC(=O)[N]N1CCN(C(C)(C)C)CC1,CC(=O)[N-]N1CCN(C(C)(C)C)CC1,182.3
[CH2]C(=O)NN1CCN(C(N)=O)CC1,[CH2-]C(=O)NN1CCN(C(N)=O)CC1,184.6
[CH2]C(=O)NN1CCN(Br)CC1,[CH2-]C(=O)NN1CCN(Br)CC1,186.0
[CH2]C(=O)NN1CCN(C(F)(F)F)CC1,[CH2-]C(=O)NN1CCN(C(F)(F)F)CC1,187.1
CC(=O)[N]N1CCN(Br)CC1,CC(=O)[N-]N1CCN(Br)CC1,210.0
CC(=O)[N]N1CCN(C(N)=O)CC1,CC(=O)[N-]N1CCN(C(N)=O)CC1,211.5
CC(=O)[N]N1CCN(C(F)(F)F)CC1,CC(=O)[N-]N1CCN(C(F)(F)F)CC1,214.6
CC(=O)NN1CCN(C([NH])=O)CC1,CC(=O)NN1CCN(C([NH-])=O)CC1,291.2